## Enthalpies of homolysis (computed, gas phase, 298.15 K, some bonds left out, machine-learned potential, ±0.5 kcal/mol)

### O=NOCCC(F)(F)F

bond: radicals formed; enthalpy of homolysis (kcal/mol)
N-O: [N]=O + [O]CCC(F)(F)F; 41.0
C-O: [O]N=O + [CH2]CC(F)(F)F; 58.8
C-C: [CH2]ON=O + [CH2]C(F)(F)F; 89.4
C-C: [CH2]CON=O + F[C](F)F; 100.4
C-H: O=NOC[CH]C(F)(F)F + [H]; 103.5
C-F: O=NOCC[C](F)F + [F]; 127.4

### FC1CCCCN1

C-H: FC1CCC[CH]N1 + [H]; 93.6
C-H: F[C]1CCCCN1 + [H]; 97.3
N-H: FC1CCCC[N]1 + [H]; 98.9
C-H: FC1C[CH]CCN1 + [H]; 99.7
C-H: FC1CC[CH]CN1 + [H]; 100.4
C-H: FC1[CH]CCCN1 + [H]; 100.6
C-F: [F] + [CH]1CCCCN1; 114.8

### O=CC1CCCCC1C=O

C-C: [CH]=O + O=CC1[CH]CCCC1; 83.4
C-H: O=C[C]1CCCCC1C=O + [H]; 87.7
C-H: O=[C]C1CCCCC1C=O + [H]; 89.9
C-H: O=CC1[CH]CCCC1C=O + [H]; 99.3
C-H: O=CC1C[CH]CCC1C=O + [H]; 99.5

### CC(=O)NC1CC(=O)OC1=O

C-H: CC(=O)N[C]1CC(=O)OC1=O + [H]; 82.3
C-N: CC([NH])=O + O=C1[CH]CC(=O)O1; 89.1
C-C: [CH3] + O=[C]NC1CC(=O)OC1=O; 90.6
C-H: CC(=O)NC1[CH]C(=O)OC1=O + [H]; 96.5
C-N: C[C]=O + [NH]C1CC(=O)OC1=O; 96.6
C-H: [CH2]C(=O)NC1CC(=O)OC1=O + [H]; 98.4
N-H: CC(=O)[N]C1CC(=O)OC1=O + [H]; 108.2

### FC(F)n1ccnn1

C-N: F[CH]F + C1=CN=N[N]1; 98.9
C-H: F[C](F)n1ccnn1 + [H]; 107.0
C-F: [F] + F[CH]n1ccnn1; 118.5
C-H: FC(F)n1c[c]nn1 + [H]; 120.4
C-H: FC(F)n1[c]cnn1 + [H]; 122.6

### CC(=O)c1ncc(N)cn1

C-C: [CH3] + Nc1cnc([C]=O)nc1; 87.0
N-H: CC(=O)c1ncc([NH])cn1 + [H]; 92.9
C-C: C[C]=O + Nc1cn[c]nc1; 93.0
C-H: [CH2]C(=O)c1ncc(N)cn1 + [H]; 95.6
C-H: CC(=O)c1n[c]c(N)cn1 + [H]; 105.1
C-N: CC(=O)c1nc[c]cn1 + [NH2]; 106.6